## Computed isomers (gas phase, 298.15 K)

### C15H17BrN4O2 (±4 kJ/mol)

| isomer | relative enthalpy (kJ/mol) |
| --- | --- |
| COc1cc(CCO)c(N(C)/C=N/c2ccccc2Br)nn1 | 0 |
| CC(=O)[C@]1(Nc2nnco2)CC[C@H]1N(C)c1ccc(Br)cc1 | 8 |

### C12H24N6OS2 (±1.3 kJ/mol)

| isomer | relative enthalpy (kJ/mol) |
| --- | --- |
| CS[C@H]1C[C@@H](CN)CS[C@@]1(CNc1ncn[nH]1)NCCO | 0 |
| CS[C@H]1C[C@H](CN)CS[C@]1(CNc1ncn[nH]1)NCCO | 7 |
| CS[C@H]1C[C@H](CN)CS[C@@]1(CNc1ncn[nH]1)NCCO | 8 |
| CS[C@H]1C[C@@H](CN)CS[C@]1(CNc1ncn[nH]1)NCCO | 26 |

### C12H14FOP (±1 kJ/mol)

| isomer | relative enthalpy (kJ/mol) |
| --- | --- |
| CP(C)CC(=O)/C=C\c1ccc(F)cc1 | 18 |
| CP(C)CC(=O)/C=C/c1ccc(F)cc1 | 0 |

### C6H7NO3S (±2 kJ/mol)

| isomer | relative enthalpy (kJ/mol) |
| --- | --- |
| NS(=O)(=O)c1occ2c1CC2 | 247 |
| C[C@H](Sc1ccon1)C(=O)O | 87 |
| NS(=O)(=O)c1cccc(O)c1 | 0 |

### C14H14 (±1 kJ/mol)

| isomer | relative enthalpy (kJ/mol) |
| --- | --- |
| C#C/C=C(\c1ccc(C)cc1)C1CC1 | 4 |
| C#C/C=C(/c1ccc(C)cc1)C1CC1 | 0 |

### C14H17N2OP (±1.2 kJ/mol)

| isomer | relative enthalpy (kJ/mol) |
| --- | --- |
| C[C@H](/C=N/O)c1cc(P(C)C)c2cnccc2c1 | 0 |
| C[C@H](/C=N\O)c1cc(P(C)C)c2cnccc2c1 | 0 |